Computed bond strengths (gas phase, 298.15 K, some bonds left out, machine-learned potential, ±2 kJ/mol)

CC(C)CNS(=O)(=O)CCc1ccccc1:

bond: radicals formed; bond dissociation enthalpy (kJ/mol)
- C-C: [CH3] + C[CH]CNS(=O)(=O)CCc1ccccc1; 374.9
- C-C: C[CH]C + [CH2]NS(=O)(=O)CCc1ccccc1; 353.2
- C-N: [CH2]C(C)C + [NH]S(=O)(=O)CCc1ccccc1; 383.9
- N-S: CC(C)C[NH] + O=[S](=O)CCc1ccccc1; 320.8
- C-S: CC(C)CN[S](=O)=O + [CH2]Cc1ccccc1; 323.5
- C-C: [CH2]S(=O)(=O)NCC(C)C + [CH2]c1ccccc1; 346.3
- C-C: [CH2]CS(=O)(=O)NCC(C)C + [c]1ccccc1; 438.9
- C-H: [CH2]C(C)CNS(=O)(=O)CCc1ccccc1 + [H]; 426.4
- C-H: C[C](C)CNS(=O)(=O)CCc1ccccc1 + [H]; 408.2
- C-H: CC(C)[CH]NS(=O)(=O)CCc1ccccc1 + [H]; 394.7
- N-H: CC(C)C[N]S(=O)(=O)CCc1ccccc1 + [H]; 430.8
- C-H: CC(C)CNS(=O)(=O)[CH]Cc1ccccc1 + [H]; 419.3
- C-H: CC(C)CNS(=O)(=O)C[CH]c1ccccc1 + [H]; 371.4
- C-H: CC(C)CNS(=O)(=O)CCc1[c]cccc1 + [H]; 475.6
- C-H: CC(C)CNS(=O)(=O)CCc1c[c]ccc1 + [H]; 472.4
- C-H: CC(C)CNS(=O)(=O)CCc1cc[c]cc1 + [H]; 473.6

C[Si](C)(C)CBC(=O)O:

- C-Si: [CH3] + C[Si](C)CBC(=O)O; 382.9
- C-Si: C[Si](C)C + [CH2]BC(=O)O; 377.8
- C-B: [CH2][Si](C)(C)C + [BH]C(=O)O; 450.8
- C-B: [BH]C[Si](C)(C)C + O=[C]O; 423.7
- C-O: C[Si](C)(C)CB[C]=O + [OH]; 353.5
- C-H: [CH2][Si](C)(C)CBC(=O)O + [H]; 423.1
- C-H: C[Si](C)(C)[CH]BC(=O)O + [H]; 405.8
- B-H: C[Si](C)(C)C[B]C(=O)O + [H]; 422.9

CC(=O)NCC(CO)C(C)C:

- C-C: [CH3] + CC(C)C(CO)CN[C]=O; 376.8
- C-N: C[C]=O + CC(C)C(C[NH])CO; 414.7
- C-N: CC([NH])=O + [CH2]C(CO)C(C)C; 415.9
- C-C: [CH2]NC(C)=O + CC(C)[CH]CO; 359.4
- C-C: CC(=O)NC[CH]C(C)C + [CH2]O; 370.3
- C-O: [CH2]C(CNC(C)=O)C(C)C + [OH]; 409.6
- C-C: CC(=O)NC[CH]CO + C[CH]C; 362.5
- C-C: C[CH]C(CO)CNC(C)=O + [CH3]; 361.8
- C-H: [CH2]C(=O)NCC(CO)C(C)C + [H]; 412.2
- N-H: CC(=O)[N]CC(CO)C(C)C + [H]; 452.6
- C-H: CC(=O)N[CH]C(CO)C(C)C + [H]; 396.3
- C-H: CC(=O)NC[C](CO)C(C)C + [H]; 412.5
- C-H: CC(=O)NCC([CH]O)C(C)C + [H]; 409.0
- O-H: CC(=O)NCC(C[O])C(C)C + [H]; 450.8
- C-H: C[C](C)C(CO)CNC(C)=O + [H]; 403.4
- C-H: [CH2]C(C)C(CO)CNC(C)=O + [H]; 424.0